Calculated conformers of COCC/C=C\C(N)=O (isolated molecules, atoms numbered as in the SMILES, hydrogens last, machine-learned potential, ±0.4 kJ/mol)

conformer: shape | ΔE (kJ/mol)
1: C1-O2-C3-C4 176°; O2-C3-C4-C5 -68°; C3-C4-C5-C6 106°; C5-C6-C7-N8 -40°; C6-C7-N8-H19 -174°; hydrogen bond N8-H···O2 1.98 Å | 0.0
2: C1-O2-C3-C4 178°; O2-C3-C4-C5 -61°; C3-C4-C5-C6 -94°; C5-C6-C7-N8 -166°; C6-C7-N8-H19 14° | 6.3
3: C1-O2-C3-C4 -179°; O2-C3-C4-C5 62°; C3-C4-C5-C6 129°; C5-C6-C7-N8 -177°; C6-C7-N8-H19 1° | 7.8
4: C1-O2-C3-C4 71°; O2-C3-C4-C5 59°; C3-C4-C5-C6 -119°; C5-C6-C7-N8 -178°; C6-C7-N8-H19 -8° | 9.4
5: C1-O2-C3-C4 176°; O2-C3-C4-C5 173°; C3-C4-C5-C6 91°; C5-C6-C7-N8 165°; C6-C7-N8-H19 -15° | 9.9